One bond to hydrogen stretched or pressed, calculated positions (Å) and forces (kcal/mol/Å, ±0.2). Atoms in the order of the SMILES, hydrogens last

molecule            bond     relaxed length (Å)  length (Å)  force on H, away from its neighbour (kcal/mol/Å)  energy above the relaxed shape (kcal/mol)
C=CC/C(CC(C)C)=N/C  C10–H27  1.088               1.414       -102.7                                            22.7

C=CC/C(CC(C)C)=N/C:

Positions:
C1 1.326 2.473 2.219
C2 0.659 2.601 1.074
C3 -0.568 1.816 0.713
C4 -0.308 0.934 -0.488
C5 0.577 -0.269 -0.252
C6 -0.192 -1.597 -0.216
C7 -1.269 -1.595 0.863
C8 0.780 -2.749 -0.005
N9 -0.844 1.278 -1.591
C10 -0.614 0.494 -2.789
H11 2.212 3.057 2.426
H12 0.996 1.783 2.986
H13 1.010 3.302 0.325
H14 -0.865 1.202 1.566
H15 -1.387 2.488 0.457
H16 1.100 -0.139 0.698
H17 1.347 -0.326 -1.024
H18 -0.682 -1.731 -1.183
H19 -1.794 -2.549 0.883
H20 -2.005 -0.810 0.696
H21 -0.823 -1.440 1.848
H22 0.261 -3.707 -0.012
H23 1.544 -2.770 -0.782
H24 1.284 -2.648 0.959
H25 0.237 -0.189 -2.741
H26 -1.511 -0.091 -3.004
H27 -0.431 1.381 -3.875

Forces:
C1 0.4 -0.4 1.2
C2 -0.2 0.6 -1.4
C3 -0.4 -0.3 -0.3
C4 1.8 -0.4 1.8
C5 0.0 -0.5 -0.8
C6 0.3 0.1 1.0
C7 0.9 -0.2 0.3
C8 0.2 0.4 0.8
N9 -0.2 0.4 -10.5
C10 8.8 55.3 -57.8
H11 -0.3 0.1 -0.1
H12 0.1 0.1 -0.3
H13 -0.1 -0.4 0.3
H14 0.0 0.0 0.0
H15 0.1 0.0 0.0
H16 0.1 0.1 0.5
H17 0.2 0.2 -0.2
H18 -0.5 0.0 -0.8
H19 -0.2 -0.3 -0.1
H20 -0.6 0.5 -0.1
H21 -0.1 0.0 -0.4
H22 -0.2 -0.2 0.0
H23 0.2 -0.1 -0.2
H24 -0.2 -0.1 -0.6
H25 1.8 5.1 -5.0
H26 0.8 5.6 -5.4
H27 -12.9 -65.4 78.1